**Bond strengths of O=C(O)CC1CSCS1, calculated (isolated molecules, 298.15 K, machine-learned potential, ±0.02 eV)**

bond	radicals formed	bond dissociation enthalpy (eV)
C-O	O=[C]CC1CSCS1 + hydroxyl radical, [OH]	4.727
C-C	O=[C]O + [CH2]C1CSCS1	3.990
C-C	[CH2]C(=O)O + [CH]1CSCS1	3.389
O-H	[O]C(=O)CC1CSCS1 + hydrogen atom, [H]	4.775
C-H	O=C(O)[CH]C1CSCS1 + hydrogen atom, [H]	4.050
C-H	O=C(O)C[C]1CSCS1 + hydrogen atom, [H]	3.993
C-H	O=C(O)CC1[CH]SCS1 + hydrogen atom, [H]	3.987
C-H	O=C(O)CC1CS[CH]S1 + hydrogen atom, [H]	3.749